Reaction enthalpies from bond strengths, calculated (isolated molecules, 298.15 K, bond dissociation enthalpies in kJ/mol, ±2 kJ/mol)

COCS(=O)(=O)NCSC + C (methane) → CCS(=O)(=O)NCSC + CO (methanol); broken C-O in COCS(=O)(=O)NCSC 358.3, C-H in C (methane) 438.0; formed C-C in CCS(=O)(=O)NCSC 388.6, O-H in CO (methanol) 438.1; ΔH 796.3 - 826.7 = -30.4 kJ/mol